# Isomers (computed, gas phase, 298.15 K, ±1 kJ/mol)

## C12H20N2O4S

isomer	ΔH relative to the lowest isomer listed (kJ/mol)
CO[C@@H]1[C@H](S)CC[C@]2(C(N)=O)O[C@@H](/C=N/O)CC[C@@H]12	0.0
CO[C@@H]1[C@H](S)CC[C@]2(C(N)=O)O[C@@H](/C=N\O)CC[C@@H]12	3.6
CO[C@@H]1[C@H](S)CC[C@@]2(C(N)=O)O[C@H](/C=N/O)CC[C@@H]12	4.3
CO[C@@H]1[C@@H](S)CC[C@@]2(C(N)=O)O[C@@H](/C=N\O)CC[C@@H]12	9.8

## C3H4FNO3

isomer	ΔH relative to the lowest isomer listed (kJ/mol)
O=[N+]([O-])/C=C/OCF	0.0
O=[N+]([O-])/C=C\OCF	15.3